**Computed vibrations (isolated molecules, harmonic)**

**O[C@@H]1CCC[C@@H](S)C1, C6H12OS**

Harmonic vibrations (cm^-1): 119, 156, 202, 247, 279, 287, 322, 365, 421, 449, 499, 660, 736, 823, 843, 870, 897, 908, 946, 1005, 1027, 1051, 1074, 1111, 1137, 1161, 1202, 1250, 1270, 1293, 1296, 1332, 1359, 1376, 1382, 1395, 1399, 1438, 1477, 1484, 1494, 1503, 2689, 3008, 3012, 3024, 3039, 3048, 3057, 3076, 3090, 3093, 3100, 3839
Zero-point energy: 458.3 kJ/mol
Entropy at 298.15 K (vibrations below 60 cm^-1 counted as 60): 373.6 J/(mol K)
Rotational constants (GHz): 2.933, 1.150, 0.954

**O[C@@H]1CCC[C@H](S)C1, C6H12OS**

Harmonic vibrations (cm^-1): 133, 156, 196, 230, 282, 283, 343, 366, 408, 444, 484, 528, 738, 815, 858, 881, 917, 928, 958, 987, 1051, 1084, 1104, 1110, 1132, 1164, 1213, 1260, 1266, 1293, 1306, 1315, 1354, 1357, 1378, 1380, 1401, 1446, 1485, 1490, 1496, 1510, 2693, 2975, 3020, 3024, 3027, 3037, 3038, 3080, 3087, 3094, 3099, 3835
Zero-point energy: 457.8 kJ/mol
Entropy at 298.15 K (vibrations below 60 cm^-1 counted as 60): 375.1 J/(mol K)
Rotational constants (GHz): 2.825, 1.103, 0.840

**OC[C@@H]1CCC[C@@H](CO)C1, C8H16O2**

Harmonic vibrations (cm^-1): 64, 88, 136, 174, 214, 230, 252, 292, 296, 343, 381, 434, 456, 484, 524, 629, 788, 840, 864, 872, 883, 959, 974, 993, 1008, 1063, 1069, 1087, 1090, 1115, 1127, 1146, 1177, 1200, 1210, 1260, 1265, 1291, 1299, 1326, 1332, 1344, 1376, 1378, 1390, 1394, 1404, 1414, 1431, 1456, 1489, 1492, 1504, 1513, 1517, 1525, 2990, 3004, 3007, 3018, 3019, 3025, 3035, 3037, 3042, 3063, 3066, 3081, 3084, 3092, 3844, 3862
Zero-point energy: 622.8 kJ/mol
Entropy at 298.15 K (vibrations below 60 cm^-1 counted as 60): 420.0 J/(mol K)
Rotational constants (GHz): 1.545, 1.072, 0.718

**OC[C@@H]1CCC[C@@H](F)C1, C7H13FO**

Harmonic vibrations (cm^-1): 105, 110, 151, 223, 236, 282, 320, 365, 382, 460, 501, 606, 700, 784, 830, 873, 886, 902, 957, 973, 1010, 1015, 1058, 1079, 1130, 1132, 1147, 1176, 1201, 1236, 1268, 1288, 1303, 1334, 1347, 1367, 1383, 1394, 1405, 1405, 1422, 1452, 1477, 1485, 1498, 1507, 1523, 2998, 3029, 3032, 3034, 3039, 3041, 3042, 3070, 3076, 3088, 3092, 3097, 3865
Zero-point energy: 515.6 kJ/mol
Entropy at 298.15 K (vibrations below 60 cm^-1 counted as 60): 384.1 J/(mol K)
Rotational constants (GHz): 2.710, 1.129, 0.965